## Isomers of C8H10BrNS, computed (gas phase, 298.15 K, machine-learned potential, ±0.5 kcal/mol)

isomer	ΔH relative to the lowest isomer listed (kcal/mol)
CSc1cccc(NCBr)c1	0.0
CSCNc1cccc(Br)c1	4.6